Bond dissociation enthalpies of CC(C)c1ncon1, calculated (gas phase, 298.15 K, ±0.02 eV)

| bond | radicals formed | bond dissociation enthalpy (eV) |
| --- | --- | --- |
| C-H | CC(C)c1n[c]on1 + [H] | 5.133 |
| C-C | C[CH]C + [c]1ncon1 | 4.844 |
| C-H | [CH2]C(C)c1ncon1 + [H] | 4.460 |
| C-H | C[C](C)c1ncon1 + [H] | 3.804 |
| C-C | [CH3] + C[CH]c1ncon1 | 3.473 |